## Isomers of C16H20FN3OS2, computed (gas phase, 298.15 K, ±0.3 kcal/mol)

isomer: relative enthalpy (kcal/mol)
- Fc1cc(Oc2ncns2)c(CN2CCC[C@H]3CCCC[C@@H]32)s1: 0.0
- Fc1cc(Oc2ncns2)c(CN2CCC[C@H]3CCCC[C@H]32)s1: 5.1